## Conformers of CC[C@H]1[C@@H](C)[C@H]1C(=O)CC[C@@H]1C[C@H]([Si](C)(C)C)CC[C@H]2CC[C@H]21, computed (gas phase, atoms numbered as in the SMILES, hydrogens last, ±0.004 eV)

| conformer | shape | relative energy (eV) |
| --- | --- | --- |
| 1 | C1-C2-C3-C4 85°; C4-C6-C7-O8 31°; C6-C7-C9-C10 -145°; C7-C9-C10-C11 84°; C9-C10-C11-C12 63° | 0.000 |
| 2 | C1-C2-C3-C4 -152°; C4-C6-C7-O8 31°; C6-C7-C9-C10 179°; C7-C9-C10-C11 178°; C9-C10-C11-C12 56° | 0.016 |
| 3 | C1-C2-C3-C4 -153°; C4-C6-C7-O8 35°; C6-C7-C9-C10 168°; C7-C9-C10-C11 -92°; C9-C10-C11-C12 59° | 0.032 |
| 4 | C1-C2-C3-C4 -152°; C4-C6-C7-O8 33°; C6-C7-C9-C10 -178°; C7-C9-C10-C11 -178°; C9-C10-C11-C12 64° | 0.045 |
| 5 | C1-C2-C3-C4 84°; C4-C6-C7-O8 31°; C6-C7-C9-C10 -65°; C7-C9-C10-C11 -51°; C9-C10-C11-C12 -65° | 0.048 |